## Electron affinities of radicals, calculated (gas phase, 298.15 K, ±0.02 eV)

radical,anion,electron affinity (eV)
[NH]C(=O)Cc1ccncc1,[NH-]C(=O)Cc1ccncc1,3.226
NC(=O)[CH]c1ccncc1,NC(=O)[CH-]c1ccncc1,2.313
[C]#CCC(=O)N(C)C,[C-]#CCC(=O)N(C)C,3.225
C#C[CH]C(=O)N(C)C,C#C[CH-]C(=O)N(C)C,1.889
[C]#CCC(=O)N(C)CC,[C-]#CCC(=O)N(C)CC,3.275
C#C[CH]C(=O)N(C)CC,C#C[CH-]C(=O)N(C)CC,1.874
[C]#CCC(=O)N(C)CC#C,[C-]#CCC(=O)N(C)CC#C,3.368
C#C[CH]C(=O)N(C)CC#C,C#C[CH-]C(=O)N(C)CC#C,2.046
[C]#CCN(C)C(=O)CC#C,[C-]#CCN(C)C(=O)CC#C,3.469
[C]#CCC(=O)N(C)CC(=O)O,[C-]#CCC(=O)N(C)CC(=O)O,3.655
C#C[CH]C(=O)N(C)CC(=O)O,C#C[CH-]C(=O)N(C)CC(=O)O,2.744
C#CCC(=O)N(C)[CH]C(=O)O,C#CCC(=O)N(C)[CH-]C(=O)O,2.075
[C]#CCC(=O)N(C)CC(C)(C)C,[C-]#CCC(=O)N(C)CC(C)(C)C,3.287
C#C[CH]C(=O)N(C)CC(C)(C)C,C#C[CH-]C(=O)N(C)CC(C)(C)C,1.928